Reaction energies, computed (isolated molecules, 298.15 K, ±0.02 eV)

reaction: type, heat of reaction (eV)
- N=C(O)CC(F)F + C → CCC(=N)O + FCF: exchange of groups with methane, 0.333
- N=C(O)CC(F)F + ClCl → N=C(O)C(Cl)C(F)F + Cl: chlorination of a saturated carbon, -1.052
- N=C(O)CC(F)F + [H][H] → NC(O)CC(F)F: hydrogenation of the C=N bond, -0.630
- N=C(O)CC(F)F + ClCl → N=C(O)CC(F)(F)Cl + Cl: chlorination of a saturated carbon, -1.234
- N=C(O)CC(N)=O + O → N + N=C(O)CC(=O)O: hydrolysis of the C(=O)-N bond, 0.061
- N=C(O)CC(N)=O + ClCl → N=C(O)C(Cl)C(N)=O + Cl: chlorination of a saturated carbon, -1.037
- N=C(O)CC(N)=O + C → CCC(N)=O + N=CO: exchange of groups with methane, 0.321
- N=C(O)CC(N)=O + [H][H] → NC(=O)CC(N)O: hydrogenation of the C=N bond, -0.706
- N=C(O)CC1CC1 + [H][H] → CC(C)CC(=N)O: opening of the three-membered ring with hydrogen, -1.579
- N=C(O)CC1CC1 + ClCl → N=C(O)CC1CC1Cl + Cl: chlorination of a saturated carbon, -1.195
- N=C(O)CC1CC1 + C → CCC1CC1 + N=CO: exchange of groups with methane, 0.392
- N=C(O)CC1CC1 + [H][H] → NC(O)CC1CC1: hydrogenation of the C=N bond, -0.529
- N=C(O)CC1CCC1 + [H][H] → NC(O)CC1CCC1: hydrogenation of the C=N bond, -0.531
- N=C(O)CC1CCC1 + [H][H] → CCCCCC(=N)O: opening of the four-membered ring with hydrogen, -1.474
- N=C(O)CC1CCC1 + ClCl → N=C(O)CC1CCC1Cl + Cl: chlorination of a saturated carbon, -1.362
- N=C(O)CC1CCC1 + C → CCC1CCC1 + N=CO: exchange of groups with methane, 0.358
- N=C(O)CC=O + ClCl → N=C(O)C(Cl)C=O + Cl: chlorination of a saturated carbon, -1.063
- N=C(O)CC=O + CO → COC(O)CC(=N)O: addition of methanol to the carbonyl group, -0.585
- N=C(O)CC=O + CN → CN=CCC(=N)O + O: imine formation with methylamine, -0.237
- N=C(O)CC=O + OO → N=C(O)CC(=O)O + O: oxidation of the C(=O)-H group with hydrogen peroxide, -3.853
- N=C(O)CCC(=O)O + ClCl → N=C(O)C(Cl)CC(=O)O + Cl: chlorination of a saturated carbon, -1.170
- N=C(O)CCC(=O)O + C → CCCC(=N)O + O=CO: exchange of groups with methane, 0.438
- N=C(O)CCC(=O)O → CCC(=N)O + O=C=O: loss of carbon dioxide, -0.274
- N=C(O)CCC(=O)O + [H][H] → NC(O)CCC(=O)O: hydrogenation of the C=N bond, -0.609
- N=C(O)CCCl + O → N=C(O)CCO + Cl: exchange of chlorine for hydroxyl, 0.213
- N=C(O)CCCl + ClCl → N=C(O)CC(Cl)Cl + Cl: chlorination of a saturated carbon, -1.156
- N=C(O)CCCl + C → CC(=N)O + CCCl: exchange of groups with methane, 0.044
- N=C(O)CCCl → C=CC(=N)O + Cl: loss of hydrogen chloride, 0.566
- N=C(O)CCF + ClCl → N=C(O)CC(F)Cl + Cl: chlorination of a saturated carbon, -1.322
- N=C(O)CCF + C → CCC(=N)O + CF: exchange of groups with methane, 0.233
- N=C(O)CCF + ClCl → N=C(O)C(Cl)CF + Cl: chlorination of a saturated carbon, -1.149
- N=C(O)CCF + [H][H] → NC(O)CCF: hydrogenation of the C=N bond, -0.594
- N=C(O)CF + C → CCF + N=CO: exchange of groups with methane, 0.235
- N=C(O)CF + [H][H] → NC(O)CF: hydrogenation of the C=N bond, -0.645
- N=C(O)CF + C → CC(=N)O + CF: exchange of groups with methane, 0.134
- N=C(O)CF + ClCl → N=C(O)C(F)Cl + Cl: chlorination of a saturated carbon, -1.162
- N=C(O)CO → N=C(O)C=O + [H][H]: loss of hydrogen from the alcohol, 0.826
- N=C(O)CO + ClCl → N=C(O)C(O)Cl + Cl: chlorination of a saturated carbon, -1.274
- N=C(O)CO + C → CCO + N=CO: exchange of groups with methane, 0.325
- N=C(O)CO + C → CC(=N)O + CO: exchange of groups with methane, 0.192
- N=C(O)COC(F)(F)F + C → CC(=N)O + COC(F)(F)F: exchange of groups with methane, 0.071
- N=C(O)COC(F)(F)F + [H][H] → NC(O)COC(F)(F)F: hydrogenation of the C=N bond, -0.672
- N=C(O)COC(F)(F)F + ClCl → N=C(O)C(Cl)OC(F)(F)F + Cl: chlorination of a saturated carbon, -1.067
- N=C(O)COC(F)(F)F + C → CCOC(F)(F)F + N=CO: exchange of groups with methane, 0.195
- N=C(O)C[SiH3] + C → CC[SiH3] + N=CO: exchange of groups with methane, 0.417
- N=C(O)C[SiH3] + [H][H] → NC(O)C[SiH3]: hydrogenation of the C=N bond, -0.511
- N=C(O)C[SiH3] + C → CC(=N)O + C[SiH3]: exchange of groups with methane, 0.021
- N=C(O)C[SiH3] + ClCl → N=C(O)C([SiH3])Cl + Cl: chlorination of a saturated carbon, -1.108